**Electron affinities of radicals, calculated (gas phase, 298.15 K, from a machine-learned potential, ±0.5 kcal/mol)**

radical                         anion                            electron affinity (kcal/mol)
CSN1CCC(F)[CH]C1=O              CSN1CCC(F)[CH-]C1=O              53.3
FC[N]c1cccc(C(F)(F)F)c1         FC[N-]c1cccc(C(F)(F)F)c1         58.1
[CH2]S(=O)(=O)Oc1ccc(N(C)C)cc1  [CH2-]S(=O)(=O)Oc1ccc(N(C)C)cc1  59.9
N#Cc1ccc(C([NH])=O)cn1          N#Cc1ccc(C([NH-])=O)cn1          85.9